Bonds broken and formed, computed (gas phase, 298.15 K, bond dissociation enthalpies in kJ/mol, machine-learned potential, ±2 kJ/mol)

O=C(CF)OCO + O -> O=C(OCO)C(O)F + [H][H]: ΔH 45.3 kJ/mol
  broken: C-H in O=C(CF)OCO 390.9, O-H in O 496.4
  formed: C-O in O=C(OCO)C(O)F 406.6, H-H in [H][H] 435.4

O=C(CF)OCc1ccccc1 + F -> FCF + O=COCc1ccccc1: ΔH 36.0 kJ/mol
  broken: C-C in O=C(CF)OCc1ccccc1 379.4, F-H in F 570.3
  formed: C-F in FCF 500.5, C-H in O=COCc1ccccc1 413.2